Relaxed molecules: calculated positions (Å); atoms in no particular order

33
C15H17F
C -1.675 -0.718 0.904
F 4.099 2.321 -2.677
C -2.762 -0.613 -0.121
C -0.746 1.047 3.782
C 3.202 1.336 -2.508
H -2.205 -0.570 3.586
H 0.370 -0.504 2.712
C 2.606 1.179 -1.270
C -2.054 0.447 3.223
H -3.315 0.313 -0.170
H -0.930 0.382 -0.853
H -0.775 2.136 3.773
C 1.338 -0.692 -2.160
C -1.393 0.425 1.824
H -1.515 -1.702 1.331
C -0.773 -1.744 -1.290
H 0.584 -2.694 -2.547
H 1.752 -1.176 -4.210
H 0.760 1.110 2.081
C -1.319 -0.586 -0.563
C -0.019 0.499 2.534
H -2.977 1.010 3.346
C 1.676 0.160 -1.103
H -0.405 0.711 4.758
C 0.361 -1.781 -2.006
C 2.915 0.503 -3.573
H 1.226 0.009 -0.133
H -1.374 -2.647 -1.256
H 3.410 0.653 -4.520
H -3.331 -1.501 -0.357
H -1.592 1.369 1.308
H 2.876 1.837 -0.457
C 1.987 -0.514 -3.386

Bonds of each atom but hydrogen, with their lengths:
C1: C3 1.498, C14 1.494, H15 1.085, C20 1.515
F2: C5 1.343
C3: C1 1.498, H10 1.080, C20 1.509, H30 1.081
C4: C9 1.544, H12 1.089, C21 1.545, H24 1.087
C5: F2 1.343, C8 1.383, C26 1.382
C8: C5 1.383, C23 1.390, H32 1.080
C9: C4 1.544, H6 1.090, C14 1.547, H22 1.088
C13: C23 1.399, C25 1.471, C33 1.399
C14: C1 1.494, C9 1.547, C21 1.548, H31 1.094
C16: C20 1.472, C25 1.342, H28 1.085
C20: C1 1.515, C3 1.509, H11 1.083, C16 1.472
C21: C4 1.545, H7 1.090, C14 1.548, H19 1.089
C23: C8 1.390, C13 1.399, H27 1.080
C25: C13 1.471, C16 1.342, H17 1.084
C26: C5 1.382, H29 1.079, C33 1.389
C33: C13 1.399, H18 1.083, C26 1.389

Double bond: C16=C25
Aromatic bonds: C5:C8, C5:C26, C8:C23, C13:C23, C13:C33, C26:C33

SMILES: Fc1ccc(/C=C\[C@H]2C[C@@H]2C2CCC2)cc1

Atoms in the order of the SMILES: F2, C5, C8, C23, C13, C25, C16, C20, C3, C1, C14, C21, C4, C9, C33, C26

16
C5H7NO2S
S 0.164 4.077 1.825
H -1.138 -0.989 0.841
C -0.509 -2.339 -1.847
H 0.892 -2.290 -0.157
H 1.658 2.516 0.802
H -1.489 -1.983 -2.144
C 0.494 0.329 0.690
H -1.054 3.669 2.207
H -0.274 -3.361 -2.112
C -0.500 -0.601 0.042
N -0.116 1.511 1.198
O 0.555 -1.404 -2.044
H -1.147 -0.023 -0.619
C 0.158 -1.715 -0.707
C 0.641 2.536 1.198
O 1.666 0.073 0.823

Bonds of each atom but hydrogen, with their lengths:
S1: H8 1.340, C15 1.731
C3: H6 1.084, H9 1.082, O12 1.430, C14 1.461
C7: C10 1.508, N11 1.424, O16 1.207
C10: H2 1.094, C7 1.508, H13 1.091, C14 1.495
N11: C7 1.424, C15 1.274
O12: C3 1.430, C14 1.429
C14: C3 1.461, H4 1.083, C10 1.495, O12 1.429
C15: S1 1.731, H5 1.092, N11 1.274
O16: C7 1.207

Double bonds: C7=O16, N11=C15

SMILES: O=C(C[C@H]1CO1)/N=C/S

Atoms in the order of the SMILES: O16, C7, C10, C14, C3, O12, N11, C15, S1